Computed positions (Å), relaxed molecules. Atoms in no particular order

{"atoms": ["C", "C", "H", "H", "C", "H", "H", "H", "O", "C", "C", "H", "C", "H", "N", "H", "H", "C", "C", "C"],
 "positions": [[1.426, 2.302, -0.749], [1.336, 0.58, 2.975], [-1.214, -3.683, -2.05], [1.808, 2.326, 0.273], [-1.129, -2.805, -1.436], [0.379, -1.478, -2.466], [-2.522, -3.129, 0.283], [-1.403, 0.711, 1.326], [-1.453, -1.362, 0.236], [-0.535, -0.817, -0.616], [0.014, 0.491, -0.272], [2.043, 0.361, 3.737], [-0.429, 1.106, 1.047], [-0.529, 2.185, 0.923], [0.837, 1.018, -1.092], [0.694, 3.104, -0.864], [2.247, 2.5, -1.432], [0.53, 0.824, 2.114], [-1.8, -2.568, -0.28], [-0.303, -1.665, -1.657]]}

SMILES: C#CC/C(=N\C)c1ccco1

---

{"atoms": ["H", "H", "C", "H", "C", "C", "H", "C", "H", "H", "C", "C", "C", "Cl", "C", "H", "H", "H", "H", "H", "C", "C", "C", "C", "C", "H", "H", "C"],
 "positions": [[3.773, -0.808, 1.45], [0.837, -1.704, 1.278], [-1.889, 1.159, -0.11], [3.81, -1.515, -0.959], [2.852, -1.365, -0.484], [-3.917, 1.25, -1.387], [-3.694, 2.121, 0.558], [1.742, -1.527, 1.86], [0.421, -0.807, -1.708], [0.969, 0.822, 4.654], [0.137, -0.002, -1.039], [1.182, 0.153, 3.858], [-3.209, 1.569, -0.234], [-5.566, 1.755, -1.542], [-2.003, 0.119, -2.269], [0.806, 1.36, 0.406], [3.211, 0.798, -0.271], [2.07, -2.031, -0.822], [-1.352, 1.384, 0.801], [-3.89, 0.278, -3.294], [1.424, -0.618, 2.963], [1.066, 0.52, -0.229], [-1.259, 0.438, -1.131], [-3.324, 0.523, -2.409], [2.821, -0.967, 0.964], [-1.536, -0.449, -3.064], [2.057, -2.49, 2.265], [2.458, 0.037, -0.108]]}

SMILES: C#CC[C@H]1C[C@H]1/C=C/c1ccc(Cl)cc1

---

{"atoms": ["C", "H", "O", "H", "C", "O", "H", "O", "N", "C", "C", "N", "C", "H"],
 "positions": [[1.162, 0.302, -1.307], [-0.78, 0.59, -2.213], [1.945, -0.566, 1.992], [1.728, 0.514, -2.202], [-0.167, -0.254, 1.017], [-2.864, -0.154, 0.996], [2.872, -0.528, 1.728], [-2.924, 0.346, -1.113], [-2.334, 0.085, -0.077], [-0.221, 0.347, -1.325], [-0.862, 0.059, -0.128], [1.881, 0.0, -0.218], [1.225, -0.265, 0.899], [-0.663, -0.477, 1.946]]}

SMILES: O=[N+]([O-])c1ccnc(O)c1

---

{"atoms": ["H", "H", "C", "O", "C", "H", "H", "O", "C", "S"],
 "positions": [[1.892, 0.348, -1.168], [0.396, -1.721, -0.131], [-0.857, 0.712, -0.551], [-1.314, -0.58, -0.586], [0.225, 0.407, 0.486], [-0.741, -1.467, 1.237], [0.01, 0.87, 1.445], [-1.244, 1.644, -1.17], [-0.288, -1.031, 0.352], [1.922, 0.815, 0.085]]}

SMILES: O=C1OC[C@H]1S

---

{"atoms": ["H", "C", "C", "H", "N", "C", "C", "C", "F", "C", "H", "H"],
 "positions": [[2.805, -0.666, -0.59], [1.777, -0.527, -0.313], [1.02, -1.38, 0.435], [1.168, 1.427, -1.219], [-0.234, -0.895, 0.592], [-0.316, 0.316, -0.072], [-1.512, 1.07, -0.088], [-2.539, 1.705, -0.095], [1.327, -2.542, 0.99], [0.917, 0.559, -0.635], [-3.436, 2.272, -0.105], [-0.976, -1.339, 1.1]]}

SMILES: C#Cc1ccc(F)[nH]1

---

{"atoms": ["H", "H", "H", "C", "H", "H", "C", "H", "C", "H", "O", "C", "H", "H", "N", "C", "H", "H", "C", "C", "H", "H", "H", "H", "C", "H", "H", "O"],
 "positions": [[0.763, -1.507, 1.981], [1.075, 2.219, 1.352], [-1.335, -2.32, -0.026], [-1.224, 0.889, 0.891], [0.551, 0.073, 2.753], [1.628, 2.018, -0.319], [1.646, 1.586, 0.682], [2.174, -0.519, 2.375], [-1.723, -1.664, -0.804], [2.988, -0.626, 0.15], [-1.0, 1.506, 1.915], [1.085, 0.162, 0.647], [-1.848, -2.253, -1.713], [2.041, -0.241, -1.279], [-0.332, 0.187, 0.154], [-0.745, -0.525, -1.075], [-2.697, -1.297, -0.496], [0.158, -0.989, -1.445], [1.139, -0.485, 2.033], [-1.221, 0.413, -2.179], [2.682, 1.558, 1.022], [-0.486, 1.198, -2.353], [1.685, -1.702, -0.33], [-2.173, 0.875, -1.936], [1.986, -0.657, -0.273], [-1.339, -0.154, -3.104], [-2.991, 1.397, 0.998], [-2.486, 0.86, 0.379]]}

SMILES: CC(C)N(C(=O)O)C(C)(C)C